Acidities, computed (isolated molecules, 298.15 K, from a machine-learned potential, ±0.4 kcal/mol)

**NCC(=O)OCF**

ion formed: atom; deprotonation enthalpy (kcal/mol)
N[CH-]C(=O)OCF: C; 362.3
[NH-]CC(=O)OCF: N; 381.7

**NCC(=O)OCS**

NCC(=O)OC[S-]: S; 344.3
N[CH-]C(=O)OCS: C; 363.8